**Torsional profiles, calculated (gas phase, the rest relaxed at each angle, atoms numbered as in the SMILES, hydrogens last, machine-learned potential, ±0.4 kJ/mol)**

C[C@@H](Br)C(F)F

C1-C2-C4-F5 angle (degrees)	relative energy (kJ/mol)
-120	24
-60	5
0	30
60	0
120	15
180	1

C[S@@](=O)C[Si](C)(C)C

S2-C4-Si5-C6 angle (degrees)	relative energy (kJ/mol)
-120	7
-60	2
0	7
60	3
120	7
180	3

C=Cc1cccc(C#N)c1

C1-C2-C3-C4 angle (degrees)	relative energy (kJ/mol)
-120	8
-60	8
0	0
60	8
120	8
180	0

CC#Cc1cccc(/C=C/Br)c1

C7-C8-C9-C10 angle (degrees)	relative energy (kJ/mol)
-120	7
-60	7
0	0
60	7
120	7
180	0